Isomers, computed (isolated molecules, 298.15 K)

**C15H23N5O (±0.3 kcal/mol)**

| isomer | ΔH relative to the lowest isomer listed (kcal/mol) |
| --- | --- |
| CC[C@@H](CC[C@H]1C[C@@H](/C=N/O)CCN1)c1ncc(C#N)[nH]1 | 0.0 |
| CC[C@@H](CC[C@@H]1C[C@H](/C=N\O)CCN1)c1ncc(C#N)[nH]1 | 1.5 |
| CC[C@@H](CC[C@@H]1C[C@H](/C=N/O)CCN1)c1ncc(C#N)[nH]1 | 5.9 |
| CC[C@@H](CC[C@@H]1C[C@@H](/C=N/O)CCN1)c1ncc(C#N)[nH]1 | 6.5 |

**C7H6FNS (±0.2 kcal/mol)**

| isomer | ΔH relative to the lowest isomer listed (kcal/mol) |
| --- | --- |
| F/C=C/C=N/c1cccs1 | 0.0 |
| F/C=C\C=N\c1cccs1 | 1.6 |
| F/C=C\C=N/c1cccs1 | 4.7 |
| F/C=C/C=N\c1cccs1 | 5.2 |

**C9H14O4 (±0.2 kcal/mol)**

| isomer | ΔH relative to the lowest isomer listed (kcal/mol) |
| --- | --- |
| CC(=O)OCOC(=O)/C=C/C(C)C | 0.0 |
| CC(=O)OCOC(=O)/C=C\C(C)C | 1.9 |

**C15H18N2O4S (±0.3 kcal/mol)**

| isomer | ΔH relative to the lowest isomer listed (kcal/mol) |
| --- | --- |
| CS[C@@]12CCC[C@]1(C(=O)Oc1ccccc1[N+](=O)[O-])CCN2 | 0.0 |
| CS[C@@]12CCC[C@@]1(C(=O)Oc1ccccc1[N+](=O)[O-])CCN2 | 13.2 |

**C9H9BrO2 (±0.5 kcal/mol)**

| isomer | ΔH relative to the lowest isomer listed (kcal/mol) |
| --- | --- |
| O=C(O)c1cccc(CCBr)c1 | 0.0 |
| O=C(O)C[C@@H](Br)c1ccccc1 | 2.4 |
| O=C(O)CCc1cccc(Br)c1 | 2.5 |
| O=C(O)[C@@H](CBr)c1ccccc1 | 3.3 |
| CCOC(=O)c1cccc(Br)c1 | 10.2 |
| Cc1cccc(C(=O)OCBr)c1 | 10.9 |
| CC(=O)O[C@@H](Br)c1ccccc1 | 11.0 |
| CC(=O)OCc1cccc(Br)c1 | 11.6 |
| O=C(CCO)c1cccc(Br)c1 | 21.3 |
| O=C(CBr)c1cccc(CO)c1 | 24.6 |
| COc1cccc(C(=O)CBr)c1 | 30.2 |
| COCC(=O)c1cccc(Br)c1 | 36.0 |

**C4H4N2O2 (±0.18 kcal/mol)**

| isomer | ΔH relative to the lowest isomer listed (kcal/mol) |
| --- | --- |
| O/N=C/c1ccon1 | 0.0 |
| O/N=C\c1ccon1 | 1.0 |

**C11H20N3O4PS (±0.3 kcal/mol)**

| isomer | ΔH relative to the lowest isomer listed (kcal/mol) |
| --- | --- |
| CP(C)[C@@H]1CCC[C@H](COCS(=O)(=O)c2nnon2)C1 | 0.0 |
| CP(C)[C@@H]1CCC[C@@H](COCS(=O)(=O)c2nnon2)C1 | 2.5 |

**C18H13N3S (±0.3 kcal/mol)**

| isomer | ΔH relative to the lowest isomer listed (kcal/mol) |
| --- | --- |
| C#Cc1cc(Cc2ccc(/N=C/c3ccncc3)cc2)ns1 | 0.0 |
| C#Cc1cc(Cc2ccc(/N=C\c3ccncc3)cc2)ns1 | 4.0 |